# Tautomers, computed (isolated molecules, 298.15 K, machine-learned potential, ±0.4 kcal/mol)

| tautomer A | tautomer B | ΔH (A to B) (kcal/mol) | ΔG (A to B) (kcal/mol) | B at equilibrium (%) |
| --- | --- | --- | --- | --- |
| CC(C=C(N)O)=C(N)O | CC(CC(N)=O)C(N)=O | -42.1 | -42.6 | >99 |
| CC(C=C(N)O)C(N)=O | CC(CC(N)=O)C(N)=O | -21.0 | -21.7 | >99 |
| CC(CC(N)=O)=C(N)O | CC(CC(N)=O)C(N)=O | -21.1 | -21.2 | >99 |
| CC(C=C(N)O)C(=N)O | CC(CC(N)=O)C(N)=O | -36.0 | -37.0 | >99 |
| CC(C=C(N)O)C1CC1 | CC(CC(N)=O)C1CC1 | -24.0 | -24.6 | >99 |
| CC(CC(=N)O)C1CC1 | CC(CC(N)=O)C1CC1 | -11.5 | -12.1 | >99 |
| CC(C=C(N)O)[N+](=O)[O-] | CC(CC(N)=O)[N+](=O)[O-] | -18.4 | -19.3 | >99 |
| CC(C=C(N)O)=[N+]([O-])O | CC(CC(N)=O)[N+](=O)[O-] | -21.1 | -21.6 | >99 |
| CC(CC(N)=O)=[N+]([O-])O | CC(CC(N)=O)[N+](=O)[O-] | -8.5 | -8.4 | >99 |
| CC(CC1CC1)=[N+]([O-])O | CC(CC1CC1)[N+](=O)[O-] | -12.4 | -11.7 | >99 |